## Calculated isomers (gas phase, 298.15 K, machine-learned potential, ±0.3 kcal/mol)

### C12H12O2

isomer	ΔH relative to the lowest isomer listed (kcal/mol)
C=C(/C=C/C=O)c1ccc(OC)cc1	0.0
C=C(/C=C\C=O)c1ccc(OC)cc1	3.6

### C16H26N4O2

isomer	ΔH relative to the lowest isomer listed (kcal/mol)
CN(c1cc(C(N)=O)c[nH]1)[C@@H]1CC[C@@H]2[C@H](CCN2CCO)C1	0.0
CN(c1cc(C(N)=O)c[nH]1)[C@@H]1CC[C@H]2[C@H](CCN2CCO)C1	0.5
CN(c1cc(C(N)=O)c[nH]1)[C@@H]1CC[C@@H]2[C@@H](CCN2CCO)C1	1.3
CN(c1cc(C(N)=O)c[nH]1)[C@@H]1CC[C@H]2[C@@H](CCN2CCO)C1	3.1